Conformers of C[S@](=O)C=C=CO, calculated (gas phase, atoms numbered as in the SMILES, hydrogens last, from a machine-learned potential, ±0.1 kcal/mol)

| conformer | shape | energy above the lowest (kcal/mol) |
| --- | --- | --- |
| 1 | C1-S2-C4-C5 115°; C5-C6-O7-H13 -9° | 0.00 |
| 2 | C1-S2-C4-C5 -115°; C5-C6-O7-H13 2° | 0.19 |
| 3 | C1-S2-C4-C5 -20°; C5-C6-O7-H13 1° | 0.71 |
| 4 | C1-S2-C4-C5 -66°; C5-C6-O7-H13 175° | 2.59 |
| 5 | C1-S2-C4-C5 -62°; C5-C6-O7-H13 -177° | 3.20 |